Deprotonation enthalpies of Sc1cccc2cc(-c3ccccc3)[nH]c12, computed (gas phase, 298.15 K, machine-learned potential, ±0.6 kcal/mol)

ion formed: atom | deprotonation enthalpy (kcal/mol)
[S-]c1cccc2cc(-c3ccccc3)[nH]c12: S | 332.3
Sc1cccc2cc(-c3ccccc3)[n-]c12: N | 337.2